## Conformers of CS(=O)(=O)[C@@H]1CCCCCC[C@@H]1F, computed (gas phase, atoms numbered as in the SMILES, hydrogens last, ±0.1 kcal/mol)

conformer,shape,relative energy (kcal/mol)
1,C1-S2-C5-C6 62°,0.00
2,C1-S2-C5-C6 65°,1.72
3,C1-S2-C5-C6 -169°,2.85
4,C1-S2-C5-C6 67°,3.84
5,C1-S2-C5-C6 -64°,4.32